## Conformers of O/N=C\c1ccnc(C(F)(F)F)n1, calculated (isolated molecules, atoms numbered as in the SMILES, hydrogens last, ±0.4 kJ/mol)

conformer: shape | relative energy (kJ/mol)
1: H14-O1-N2-C3 -180°; N2-C3-C4-C5 1°; N7-C8-C9-F10 -38° | 0.00
2: H14-O1-N2-C3 0°; N2-C3-C4-C5 -180°; N7-C8-C9-F10 -60°; hydrogen bond O1-H···N13 1.77 Å | 2.05
3: H14-O1-N2-C3 -178°; N2-C3-C4-C5 164°; N7-C8-C9-F10 -98° | 19.83